# Bond dissociation enthalpy by substituent (computed, isolated molecules, 298.15 K, machine-learned potential, ±0.02 eV)

{"substituent": "H", "molecule": "CN(C)C(=O)CC1CC1", "product": "C[N]C + O=[C]CC1CC1", "bond_dissociation_enthalpy_ev": 3.881}
{"substituent": "ethyl", "molecule": "CCCN(C)C(=O)CC1CC1", "product": "CCC[N]C + O=[C]CC1CC1", "bond_dissociation_enthalpy_ev": 3.897}
{"substituent": "acetoxy", "molecule": "CC(=O)OCN(C)C(=O)CC1CC1", "product": "C[N]COC(C)=O + O=[C]CC1CC1", "bond_dissociation_enthalpy_ev": 3.944}
{"substituent": "cyclopropyl", "molecule": "CN(CC1CC1)C(=O)CC1CC1", "product": "C[N]CC1CC1 + O=[C]CC1CC1", "bond_dissociation_enthalpy_ev": 3.909}
{"substituent": "methylthio", "molecule": "CSCN(C)C(=O)CC1CC1", "product": "C[N]CSC + O=[C]CC1CC1", "bond_dissociation_enthalpy_ev": 3.961}
{"substituent": "dimethylamino", "molecule": "CN(C)CN(C)C(=O)CC1CC1", "product": "C[N]CN(C)C + O=[C]CC1CC1", "bond_dissociation_enthalpy_ev": 3.918}
{"substituent": "acetyl", "molecule": "CC(=O)CN(C)C(=O)CC1CC1", "product": "C[N]CC(C)=O + O=[C]CC1CC1", "bond_dissociation_enthalpy_ev": 3.960}
{"substituent": "cyano", "molecule": "CN(CC#N)C(=O)CC1CC1", "product": "C[N]CC#N + O=[C]CC1CC1", "bond_dissociation_enthalpy_ev": 3.931}
{"substituent": "tert-butyl", "molecule": "CN(CC(C)(C)C)C(=O)CC1CC1", "product": "C[N]CC(C)(C)C + O=[C]CC1CC1", "bond_dissociation_enthalpy_ev": 3.850}
{"substituent": "carbamoyl", "molecule": "CN(CC(N)=O)C(=O)CC1CC1", "product": "C[N]CC(N)=O + O=[C]CC1CC1", "bond_dissociation_enthalpy_ev": 3.901}
{"substituent": "methoxy", "molecule": "COCN(C)C(=O)CC1CC1", "product": "C[N]COC + O=[C]CC1CC1", "bond_dissociation_enthalpy_ev": 3.958}
{"substituent": "hydroxymethyl", "molecule": "CN(CCO)C(=O)CC1CC1", "product": "C[N]CCO + O=[C]CC1CC1", "bond_dissociation_enthalpy_ev": 3.894}
{"substituent": "carboxy", "molecule": "CN(CC(=O)O)C(=O)CC1CC1", "product": "C[N]CC(=O)O + O=[C]CC1CC1", "bond_dissociation_enthalpy_ev": 3.915}
{"substituent": "methoxycarbonyl", "molecule": "COC(=O)CN(C)C(=O)CC1CC1", "product": "C[N]CC(=O)OC + O=[C]CC1CC1", "bond_dissociation_enthalpy_ev": 4.034}
{"substituent": "2-thienyl", "molecule": "CN(Cc1cccs1)C(=O)CC1CC1", "product": "C[N]Cc1cccs1 + O=[C]CC1CC1", "bond_dissociation_enthalpy_ev": 3.975}
{"substituent": "nitro", "molecule": "CN(C[N+](=O)[O-])C(=O)CC1CC1", "product": "C[N]C[N+](=O)[O-] + O=[C]CC1CC1", "bond_dissociation_enthalpy_ev": 4.089}
{"substituent": "chloro", "molecule": "CN(CCl)C(=O)CC1CC1", "product": "C[N]CCl + O=[C]CC1CC1", "bond_dissociation_enthalpy_ev": 3.987}
{"substituent": "formyl", "molecule": "CN(CC=O)C(=O)CC1CC1", "product": "C[N]CC=O + O=[C]CC1CC1", "bond_dissociation_enthalpy_ev": 3.933}
{"substituent": "benzyl", "molecule": "CN(CCc1ccccc1)C(=O)CC1CC1", "product": "C[N]CCc1ccccc1 + O=[C]CC1CC1", "bond_dissociation_enthalpy_ev": 3.997}
{"substituent": "acetamido", "molecule": "CC(=O)NCN(C)C(=O)CC1CC1", "product": "C[N]CNC(C)=O + O=[C]CC1CC1", "bond_dissociation_enthalpy_ev": 4.034}

{"substituent": "cyanomethyl", "molecule": "C=CC(O)OC(=O)CCC#N", "product": "[CH]=CC(O)OC(=O)CCC#N + [H]", "bond_dissociation_enthalpy_ev": 4.844}
{"substituent": "formyl", "molecule": "C=CC(O)OC(=O)CC=O", "product": "[CH]=CC(O)OC(=O)CC=O + [H]", "bond_dissociation_enthalpy_ev": 4.855}
{"substituent": "4-nitrophenyl", "molecule": "C=CC(O)OC(=O)Cc1ccc([N+](=O)[O-])cc1", "product": "[CH]=CC(O)OC(=O)Cc1ccc([N+](=O)[O-])cc1 + [H]", "bond_dissociation_enthalpy_ev": 4.874}
{"substituent": "acetamido", "molecule": "C=CC(O)OC(=O)CNC(C)=O", "product": "[CH]=CC(O)OC(=O)CNC(C)=O + [H]", "bond_dissociation_enthalpy_ev": 4.852}
{"substituent": "aminomethyl", "molecule": "C=CC(O)OC(=O)CCN", "product": "[CH]=CC(O)OC(=O)CCN + [H]", "bond_dissociation_enthalpy_ev": 4.843}
{"substituent": "H", "molecule": "C=CC(O)OC(C)=O", "product": "[CH]=CC(O)OC(C)=O + [H]", "bond_dissociation_enthalpy_ev": 4.851}

{"substituent": "H", "molecule": "C=C=CCNC(C)=O", "product": "C=C=C[CH]NC(C)=O + [H]", "bond_dissociation_enthalpy_ev": 3.537}
{"substituent": "trifluoromethoxy", "molecule": "CC(=O)NCC=C=COC(F)(F)F", "product": "CC(=O)N[CH]C=C=COC(F)(F)F + [H]", "bond_dissociation_enthalpy_ev": 3.414}
{"substituent": "dihydroxyboryl", "molecule": "CC(=O)NCC=C=CB(O)O", "product": "CC(=O)N[CH]C=C=CB(O)O + [H]", "bond_dissociation_enthalpy_ev": 3.683}
{"substituent": "trifluoromethyl", "molecule": "CC(=O)NCC=C=CC(F)(F)F", "product": "CC(=O)N[CH]C=C=CC(F)(F)F + [H]", "bond_dissociation_enthalpy_ev": 3.484}
{"substituent": "chloromethyl", "molecule": "CC(=O)NCC=C=CCCl", "product": "CC(=O)N[CH]C=C=CCCl + [H]", "bond_dissociation_enthalpy_ev": 3.437}
{"substituent": "vinyl", "molecule": "C=CC=C=CCNC(C)=O", "product": "C=CC=C=C[CH]NC(C)=O + [H]", "bond_dissociation_enthalpy_ev": 3.560}